# Vibrations (calculated, isolated molecules, harmonic)

## N[C@H]1CCN[C@@H]2CC[C@H](C(F)(F)F)[C@H]12, C9H15F3N2

Vibrational wavenumbers, cm⁻¹: 66, 77, 106, 145, 166, 209, 233, 271, 286, 293, 376, 381, 402, 435, 461, 514, 528, 573, 590, 616, 670, 706, 781, 811, 830, 853, 879, 908, 929, 942, 969, 1010, 1024, 1048, 1057, 1084, 1093, 1129, 1138, 1154, 1174, 1201, 1205, 1210, 1243, 1258, 1268, 1283, 1294, 1311, 1319, 1324, 1331, 1348, 1372, 1385, 1404, 1416, 1425, 1441, 1484, 1492, 1499, 1518, 1524, 1659, 2956, 3022, 3026, 3033, 3049, 3061, 3064, 3077, 3086, 3103, 3105, 3128, 3512, 3534, 3629
Zero-point energy: 6.727 eV
Entropy at 298.15 K (vibrations below 60 cm^-1 counted as 60): 456.8 J/(mol K)
Rotational constants (GHz): 1.209, 0.530, 0.428

## O=S(=O)(NCO)c1ccccc1, C7H9NO3S

Vibrational wavenumbers, cm⁻¹: 25, 42, 105, 160, 192, 226, 290, 318, 360, 406, 412, 465, 511, 529, 565, 600, 622, 633, 700, 723, 767, 855, 862, 949, 997, 1014, 1016, 1032, 1046, 1083, 1099, 1105, 1124, 1177, 1191, 1200, 1253, 1327, 1347, 1382, 1389, 1442, 1455, 1482, 1517, 1518, 1634, 1639, 3052, 3141, 3189, 3199, 3207, 3215, 3219, 3562, 3781
Zero-point energy: 4.423 eV
Entropy at 298.15 K (vibrations below 60 cm^-1 counted as 60): 432.0 J/(mol K)
Rotational constants (GHz): 1.626, 0.560, 0.513

## O=C(N/C=C/c1ncccc1/C=N/O)C1CCCCCC1, C16H21N3O2

Vibrational wavenumbers, cm⁻¹: 10, 23, 34, 40, 60, 78, 103, 114, 134, 148, 174, 204, 206, 235, 248, 290, 304, 313, 338, 345, 356, 390, 408, 436, 447, 492, 503, 517, 543, 556, 569, 627, 669, 691, 744, 758, 777, 811, 826, 838, 848, 860, 866, 876, 899, 944, 958, 978, 978, 990, 996, 1002, 1007, 1016, 1040, 1050, 1080, 1097, 1102, 1128, 1138, 1178, 1184, 1190, 1227, 1228, 1234, 1257, 1263, 1268, 1289, 1302, 1308, 1320, 1322, 1335, 1348, 1366, 1375, 1385, 1397, 1401, 1404, 1408, 1432, 1466, 1484, 1490, 1492, 1494, 1496, 1504, 1511, 1536, 1604, 1630, 1672, 1698, 1768, 3011, 3012, 3016, 3021, 3026, 3037, 3042, 3063, 3066, 3071, 3072, 3088, 3091, 3144, 3170, 3185, 3202, 3217, 3236, 3630, 3842
Zero-point energy: 9.653 eV
Entropy at 298.15 K (vibrations below 60 cm^-1 counted as 60): 614.6 J/(mol K)
Rotational constants (GHz): 0.637, 0.101, 0.090

## O=C(N/C=C\c1ncccc1/C=N\O)C1CCCCCC1, C16H21N3O2

Vibrational wavenumbers, cm⁻¹: 13, 23, 39, 43, 61, 76, 106, 123, 155, 170, 192, 200, 226, 240, 272, 284, 298, 333, 352, 382, 418, 421, 440, 463, 482, 492, 536, 549, 580, 610, 654, 697, 732, 753, 763, 768, 792, 806, 816, 833, 848, 855, 863, 874, 880, 916, 943, 949, 977, 978, 995, 997, 1001, 1020, 1040, 1045, 1083, 1094, 1112, 1128, 1139, 1153, 1184, 1188, 1201, 1228, 1236, 1252, 1260, 1272, 1292, 1303, 1319, 1320, 1335, 1348, 1359, 1371, 1383, 1384, 1396, 1400, 1403, 1416, 1430, 1458, 1488, 1492, 1492, 1494, 1498, 1510, 1513, 1534, 1605, 1630, 1687, 1692, 1756, 3011, 3017, 3019, 3023, 3032, 3034, 3042, 3061, 3067, 3068, 3073, 3079, 3092, 3172, 3179, 3210, 3210, 3226, 3227, 3476, 3840
Zero-point energy: 9.694 eV
Entropy at 298.15 K (vibrations below 60 cm^-1 counted as 60): 600.9 J/(mol K)
Rotational constants (GHz): 0.812, 0.111, 0.105